Distorted molecules, calculated positions (Å) and forces (kcal/mol/Å, ±0.2). Atoms in the order of the SMILES, hydrogens last

## N#C[C@@H]1CC[C@H]([SiH3])CC1

Energy above the relaxed shape: 163.4 kcal/mol

atom x y z Fx Fy Fz
N1 -2.890 -0.500 -1.843 -16.9 -4.5 -38.0
C2 -2.438 -0.419 -0.797 39.2 12.5 84.0
C3 -1.796 -0.287 0.678 -39.4 -157.7 -98.8
C4 -1.276 0.961 0.833 230.3 -6.4 20.8
C5 0.048 1.226 -0.035 -111.5 89.5 -79.9
C6 1.008 0.140 -0.014 26.4 25.5 184.7
Si7 2.447 0.563 -0.755 136.0 83.3 -118.7
C8 0.634 -1.238 0.041 -151.8 59.0 -133.0
C9 -0.659 -1.371 0.778 -72.0 -59.9 12.8
H10 -2.658 -0.621 1.276 13.9 9.4 6.7
H11 -1.962 1.556 0.786 -165.0 173.5 -39.0
H12 -0.875 1.236 1.774 5.8 -19.0 41.0
H13 0.474 2.361 0.207 -19.9 -75.3 -13.7
H14 -0.457 1.348 -1.246 39.6 -8.1 70.6
H15 1.454 0.351 1.319 -14.7 -9.4 -64.9
H16 3.177 2.073 -0.523 -31.6 -48.5 2.3
H17 3.564 -0.381 -0.703 0.1 -8.3 10.4
H18 2.174 0.629 -2.350 3.1 -1.7 37.7
H19 1.164 -2.076 0.064 74.3 -62.9 15.8
H20 0.295 -1.245 -1.249 8.7 -16.0 67.5
H21 -1.198 -2.440 0.408 36.1 59.7 41.9
H22 -0.501 -1.167 1.870 9.1 -34.4 -10.2

Bond to hydrogen, length, relaxed length, force on H away from its neighbour:
C3–H10 1.101 1.091 -10.1
C4–H11 0.909 1.090 240.0
C4–H12 1.059 1.092 33.7
C5–H13 1.236 1.090 -78.7
C5–H14 1.318 1.095 -80.8
C6–H15 1.421 1.098 -66.9
Si7–H16 1.693 1.478 -56.6
Si7–H17 1.463 1.478 5.8
Si7–H18 1.620 1.477 -37.7
C8–H19 0.992 1.091 93.2
C8–H20 1.334 1.095 -67.4
C9–H21 1.253 1.091 -78.8
C9–H22 1.122 1.092 -14.9

## O=C1NC(=O)[C@H](C(F)F)[C@@H]1Cl

Energy above the relaxed shape: 123.3 kcal/mol

atom x y z Fx Fy Fz
O1 0.174 -2.947 -0.294 123.5 -465.9 -123.4
C2 -0.229 -2.038 0.017 -21.8 510.7 43.0
N3 -0.358 -1.378 1.184 -90.7 -92.9 122.1
C4 -0.260 -0.065 1.365 -34.9 115.8 -65.9
O5 -0.745 0.681 2.191 18.3 -37.7 5.0
C6 0.366 0.506 0.002 139.8 -194.9 91.9
C7 0.156 1.721 -0.531 52.2 152.2 -15.6
F8 0.836 1.960 -1.739 -19.6 -10.3 42.8
F9 0.619 2.650 0.430 -3.4 -7.1 -28.4
C10 0.346 -0.645 -0.887 -53.0 -62.9 -91.0
Cl11 -1.071 -0.481 -2.229 17.8 -0.3 22.9
H12 -0.977 -1.904 1.865 31.0 24.3 -8.4
H13 1.604 0.257 0.293 -65.1 38.1 -10.8
H14 -0.834 1.936 -0.621 -63.3 18.3 -22.7
H15 1.210 -0.910 -1.609 -30.6 12.7 38.3

Bond to hydrogen, length, relaxed length, force on H away from its neighbour:
N3–H12 1.060 1.008 -35.6
C6–H13 1.296 1.094 -71.9
C7–H14 1.017 1.087 67.5
C10–H15 1.157 1.082 -49.7

## c1coc(COCOCc2ccncc2)c1

Energy above the relaxed shape: 49.4 kcal/mol

atom x y z Fx Fy Fz
C1 1.855 1.211 2.937 -68.5 -57.1 68.7
C2 0.956 0.477 3.838 60.6 34.8 -82.2
O3 0.342 -0.503 3.166 -13.2 -5.7 -4.3
C4 0.698 -0.476 1.816 65.6 109.6 97.7
C5 0.109 -1.391 0.970 -56.1 -72.1 -65.8
O6 -1.324 -1.077 0.712 54.3 51.8 53.6
C7 -1.979 -1.907 -0.059 -34.0 -106.3 2.5
O8 -1.588 -1.960 -1.394 0.1 42.5 -22.5
C9 -1.813 -0.646 -2.028 -30.8 4.9 37.0
C10 -0.692 0.359 -1.862 41.6 -107.5 -63.6
C11 -0.744 1.550 -1.286 -71.6 68.0 82.0
C12 0.349 2.360 -1.080 25.3 -50.5 -56.0
N13 1.535 2.007 -1.655 24.4 39.9 10.6
C14 1.704 0.913 -2.366 -127.2 -52.5 44.2
C15 0.535 -0.055 -2.398 74.2 65.7 -22.3
C16 1.634 0.589 1.732 -22.5 -54.9 -69.8
H17 2.526 1.968 3.231 10.0 15.1 1.0
H18 0.778 0.591 4.860 -8.6 -2.1 27.5
H19 0.138 -2.430 1.386 -2.2 16.1 -7.5
H20 0.539 -1.397 -0.040 10.4 -0.3 10.9
H21 -3.031 -1.650 0.071 -4.8 4.6 -10.0
H22 -1.910 -3.038 0.299 3.7 44.0 -14.7
H23 -2.718 -0.165 -1.563 11.3 -14.6 -7.5
H24 -2.067 -0.864 -3.053 7.4 0.5 -8.1
H25 -1.732 1.812 -0.752 35.3 -3.3 -22.8
H26 0.279 3.290 -0.602 3.3 22.2 16.0
H27 2.616 0.572 -2.766 26.6 6.7 -9.5
H28 0.779 -0.896 -3.033 -18.9 -12.2 8.1
H29 2.088 0.725 0.756 4.1 12.7 6.8

Bond to hydrogen, length, relaxed length, force on H away from its neighbour:
C1–H17 1.053 1.076 17.5
C2–H18 1.044 1.073 28.2
C5–H19 1.120 1.095 -17.8
C5–H20 1.098 1.090 -6.0
C7–H21 1.091 1.092 4.5
C7–H22 1.188 1.092 -46.1
C9–H23 1.125 1.094 -18.4
C9–H24 1.078 1.089 5.9
C11–H25 1.153 1.080 -41.5
C12–H26 1.048 1.083 26.8
C14–H27 1.053 1.082 24.5
C15–H28 1.082 1.082 0.5
C16–H29 1.085 1.076 -2.8

## C/N=C(/CC#N)B(O)O

Energy above the relaxed shape: 27.3 kcal/mol

atom x y z Fx Fy Fz
C1 0.038 -2.233 -0.700 34.7 -6.5 -7.5
N2 0.952 -1.178 -0.168 -41.1 16.3 7.6
C3 0.413 -0.039 0.193 56.7 -45.8 0.4
C4 1.468 0.925 0.774 -173.3 44.5 81.6
C5 1.264 2.190 0.162 8.6 165.8 -84.3
N6 1.159 3.289 -0.382 7.8 -135.4 66.4
B7 -1.071 0.395 0.129 -33.6 23.6 48.3
O8 -1.655 0.825 1.328 11.4 -7.0 -25.5
O9 -1.826 0.450 -0.972 -3.6 -9.8 -24.5
H10 0.411 -2.409 -1.739 -10.0 -3.2 17.8
H11 -1.017 -1.972 -0.742 -2.4 -0.2 4.3
H12 0.197 -3.181 -0.110 -4.8 24.8 -14.0
H13 1.154 1.163 1.947 18.8 -20.6 -61.9
H14 2.339 0.508 0.749 123.9 -48.2 -9.1
H15 -2.562 1.149 1.212 11.0 -4.9 -1.7
H16 -1.393 0.067 -1.743 -3.8 6.6 2.3

Bond to hydrogen, length, relaxed length, force on H away from its neighbour:
C1–H10 1.118 1.089 -19.4
C1–H11 1.088 1.094 2.1
C1–H12 1.128 1.087 -28.8
C4–H13 1.237 1.091 -67.4
C4–H14 0.966 1.087 132.8
O8–H15 0.970 0.961 -11.7
O9–H16 0.964 0.957 -6.2

## CC(=O)C[C@H](N)C(=O)NCOC(F)(F)F

Energy above the relaxed shape: 137.6 kcal/mol

atom x y z Fx Fy Fz
C1 -1.363 0.618 -3.547 -62.8 -63.8 -122.8
C2 -0.337 0.540 -2.530 8.8 -36.1 -72.5
O3 0.362 -0.445 -2.418 4.6 -3.3 13.2
C4 -0.268 1.719 -1.779 -17.1 -42.9 121.4
C5 0.535 1.425 -0.535 -86.5 15.5 60.1
N6 1.824 1.108 -0.619 165.8 120.6 43.6
C7 -0.211 0.246 0.200 229.7 5.5 59.8
O8 -1.326 0.237 0.227 -196.8 -33.1 8.9
N9 0.763 -0.624 1.159 86.2 225.0 -235.5
C10 0.374 -1.560 1.883 -98.0 -145.4 76.6
O11 0.056 -0.930 3.118 9.6 -19.2 137.7
C12 -0.250 -1.767 4.233 21.7 -82.3 -178.7
F13 -1.410 -2.398 3.917 -7.7 13.9 24.1
F14 0.613 -2.919 4.297 -13.7 55.7 10.0
F15 -0.272 -1.143 5.281 -3.6 41.2 82.0
H16 -1.152 -0.381 -4.436 -14.6 72.4 62.1
H17 -1.511 1.600 -4.190 12.8 -42.8 39.3
H18 -2.377 0.329 -3.097 30.3 13.4 -12.4
H19 0.109 2.535 -2.163 40.8 91.6 -64.7
H20 -1.269 1.912 -1.444 -14.6 10.6 1.0
H21 0.438 2.294 0.161 -4.6 -16.0 -6.5
H22 2.014 0.524 -1.318 22.8 -70.0 -79.4
H23 2.558 2.013 -0.767 -64.9 -73.1 12.9
H24 1.789 -0.287 0.878 -70.1 -32.2 26.9
H25 1.146 -2.369 1.985 -26.2 8.5 6.3
H26 -0.729 -1.859 1.635 48.1 -13.8 -13.4

Bond to hydrogen, length, relaxed length, force on H away from its neighbour:
C1–H16 1.354 1.084 -96.5
C1–H17 1.183 1.090 -58.5
C1–H18 1.146 1.091 -35.0
C4–H19 0.977 1.093 117.6
C4–H20 1.073 1.089 15.8
C5–H21 1.118 1.092 -16.1
N6–H22 0.930 1.012 108.2
N6–H23 1.175 1.010 -98.5
N9–H24 1.116 1.008 -81.0
C10–H25 1.123 1.086 -23.6
C10–H26 1.169 1.085 -39.0

## CS[C@H]1CC=CC(=O)C1

Energy above the relaxed shape: 8.9 kcal/mol

atom x y z Fx Fy Fz
C1 -2.123 2.094 -0.323 -16.6 40.5 -4.3
S2 -0.341 2.145 -0.412 -0.3 -0.8 1.1
C3 0.003 0.364 -0.353 -15.0 14.4 0.1
C4 1.452 0.223 -0.695 -18.6 -81.4 -41.6
C5 1.882 -1.249 -0.571 -28.0 3.5 26.8
C6 1.226 -2.144 0.205 -15.6 51.6 -11.8
C7 0.012 -1.724 0.993 60.8 31.3 -34.9
O8 -0.568 -2.517 1.641 -45.6 -49.3 41.6
C9 -0.312 -0.256 1.001 28.8 18.1 3.3
H10 -2.546 1.538 -1.148 -1.1 -6.4 -2.8
H11 -2.494 1.737 0.627 -0.2 -4.8 3.9
H12 -2.495 3.158 -0.435 11.9 -26.5 3.2
H13 -0.630 -0.104 -1.117 5.2 0.1 0.3
H14 2.055 0.756 -0.075 38.6 43.1 42.9
H15 1.658 0.505 -1.715 -1.0 9.4 -7.9
H16 2.757 -1.569 -1.070 18.6 -3.1 -13.3
H17 1.513 -3.150 0.295 8.0 -25.3 1.9
H18 0.320 0.276 1.769 -11.1 -15.2 -13.5
H19 -1.329 -0.120 1.280 -18.7 1.0 5.0

Bond to hydrogen, length, relaxed length, force on H away from its neighbour:
C1–H10 1.081 1.088 5.9
C1–H11 1.081 1.087 5.1
C1–H12 1.133 1.086 -29.1
C3–H13 1.097 1.094 -3.3
C4–H14 1.016 1.096 71.7
C4–H15 1.078 1.091 9.7
C5–H16 1.057 1.083 22.6
C6–H17 1.050 1.081 26.6
C9–H18 1.128 1.094 -22.6
C9–H19 1.063 1.087 19.3